Vibrations, computed (gas phase, harmonic)

**CN[C@H]1CC[C@H](C)[C@](/C=N/c2cn[nH]c2B(O)O)([C@@H](O)C=O)C1, C14H23BN4O4**

Frequencies (harmonic, cm-1): 8, 35, 43, 54, 63, 76, 100, 105, 123, 146, 149, 158, 188, 200, 210, 216, 231, 249, 268, 276, 293, 321, 338, 351, 364, 377, 408, 421, 454, 462, 489, 517, 527, 540, 553, 568, 594, 598, 612, 633, 657, 698, 709, 715, 744, 807, 823, 831, 852, 861, 894, 935, 958, 961, 989, 993, 1004, 1016, 1017, 1045, 1062, 1078, 1085, 1095, 1112, 1121, 1130, 1131, 1147, 1150, 1167, 1179, 1210, 1218, 1234, 1238, 1271, 1274, 1282, 1300, 1315, 1331, 1340, 1350, 1360, 1381, 1386, 1389, 1394, 1399, 1407, 1416, 1424, 1434, 1445, 1460, 1473, 1487, 1496, 1498, 1504, 1504, 1507, 1511, 1513, 1529, 1606, 1684, 1775, 2928, 2941, 2970, 2984, 3025, 3027, 3030, 3035, 3045, 3071, 3077, 3084, 3091, 3101, 3105, 3129, 3139, 3253, 3512, 3668, 3727, 3755, 3860
Zero-point energy: 1012 kJ/mol
Entropy at 298.15 K (vibrations below 60 cm^-1 counted as 60): 661.5 J/(mol K)
Rotational constants (GHz): 0.445, 0.143, 0.131

**CN[C@H]1CC[C@H](C)[C@@](/C=N\c2cn[nH]c2B(O)O)([C@@H](O)C=O)C1, C14H23BN4O4**

Frequencies (harmonic, cm-1): 23, 26, 58, 65, 74, 82, 97, 105, 111, 126, 148, 172, 177, 193, 204, 234, 241, 254, 273, 294, 298, 321, 335, 339, 358, 383, 397, 410, 446, 464, 502, 513, 526, 540, 572, 574, 601, 624, 653, 656, 684, 688, 703, 723, 762, 767, 804, 833, 845, 881, 896, 902, 942, 947, 960, 962, 967, 1010, 1012, 1025, 1039, 1063, 1077, 1105, 1115, 1124, 1126, 1138, 1152, 1159, 1172, 1186, 1202, 1215, 1225, 1231, 1263, 1265, 1282, 1306, 1326, 1338, 1345, 1349, 1357, 1366, 1381, 1385, 1392, 1400, 1417, 1423, 1428, 1439, 1451, 1460, 1463, 1486, 1494, 1499, 1503, 1505, 1508, 1511, 1523, 1532, 1589, 1702, 1766, 2983, 2988, 2990, 2995, 3020, 3021, 3024, 3036, 3046, 3068, 3076, 3084, 3109, 3111, 3125, 3128, 3141, 3256, 3533, 3673, 3715, 3729, 3861
Zero-point energy: 1012 kJ/mol
Entropy at 298.15 K (vibrations below 60 cm^-1 counted as 60): 658.1 J/(mol K)
Rotational constants (GHz): 0.343, 0.222, 0.173

**CN[C@H]1CC[C@H](C)[C@]1(F)C#Cc1cccc2ccccc12, C19H20FN**

Frequencies (harmonic, cm-1): 9, 31, 34, 50, 82, 91, 112, 132, 169, 184, 211, 221, 222, 240, 265, 322, 325, 340, 371, 380, 429, 437, 472, 478, 492, 506, 534, 574, 583, 603, 614, 646, 659, 727, 746, 763, 788, 797, 805, 814, 845, 864, 881, 894, 914, 928, 964, 974, 977, 991, 1002, 1022, 1036, 1039, 1061, 1077, 1091, 1119, 1122, 1148, 1162, 1164, 1169, 1178, 1181, 1196, 1222, 1233, 1241, 1269, 1276, 1285, 1307, 1330, 1350, 1356, 1362, 1383, 1392, 1410, 1415, 1430, 1462, 1470, 1484, 1491, 1497, 1503, 1506, 1508, 1510, 1527, 1549, 1625, 1631, 1669, 2290, 2972, 2976, 3034, 3055, 3073, 3074, 3084, 3106, 3112, 3114, 3126, 3130, 3177, 3179, 3187, 3194, 3198, 3207, 3208, 3530
Zero-point energy: 903 kJ/mol
Entropy at 298.15 K (vibrations below 60 cm^-1 counted as 60): 589.0 J/(mol K)
Rotational constants (GHz): 0.647, 0.154, 0.136

**CN[C@H]1CC[C@H](C)[C@@]1(F)C#Cc1cccc2ccccc12, C19H20FN**

Frequencies (harmonic, cm-1): 18, 28, 36, 50, 102, 120, 159, 171, 173, 193, 196, 214, 225, 245, 265, 300, 310, 348, 363, 399, 438, 465, 472, 477, 495, 516, 532, 564, 578, 580, 601, 642, 645, 688, 739, 749, 770, 788, 804, 817, 852, 880, 887, 911, 927, 930, 971, 978, 981, 991, 1008, 1010, 1021, 1038, 1055, 1062, 1085, 1099, 1145, 1150, 1161, 1164, 1172, 1179, 1180, 1193, 1224, 1235, 1235, 1256, 1279, 1318, 1318, 1333, 1338, 1358, 1364, 1381, 1386, 1410, 1417, 1432, 1460, 1471, 1485, 1491, 1497, 1503, 1507, 1507, 1511, 1526, 1548, 1626, 1632, 1668, 2296, 2982, 2993, 3031, 3039, 3042, 3058, 3092, 3106, 3115, 3116, 3128, 3135, 3172, 3176, 3178, 3190, 3194, 3203, 3208, 3537
Zero-point energy: 903 kJ/mol
Entropy at 298.15 K (vibrations below 60 cm^-1 counted as 60): 580.1 J/(mol K)
Rotational constants (GHz): 0.578, 0.179, 0.153

**CN[C@H]1CC[C@@H](C)[C@]1(F)C#Cc1cccc2ccccc12, C19H20FN**

Frequencies (harmonic, cm-1): 4, 37, 42, 56, 87, 95, 121, 131, 170, 188, 199, 216, 226, 242, 252, 276, 309, 346, 357, 407, 433, 453, 472, 479, 496, 518, 532, 566, 580, 596, 612, 633, 646, 678, 731, 746, 788, 789, 804, 814, 838, 876, 880, 898, 928, 930, 976, 984, 991, 1001, 1002, 1008, 1020, 1039, 1055, 1063, 1076, 1099, 1135, 1146, 1162, 1163, 1174, 1182, 1187, 1200, 1225, 1234, 1248, 1272, 1278, 1304, 1310, 1314, 1329, 1359, 1362, 1372, 1388, 1410, 1414, 1430, 1459, 1470, 1491, 1497, 1501, 1502, 1508, 1509, 1514, 1534, 1549, 1625, 1631, 1669, 2285, 3006, 3031, 3040, 3042, 3058, 3071, 3075, 3102, 3114, 3115, 3123, 3126, 3176, 3178, 3187, 3194, 3201, 3207, 3210, 3531
Zero-point energy: 903 kJ/mol
Entropy at 298.15 K (vibrations below 60 cm^-1 counted as 60): 589.5 J/(mol K)
Rotational constants (GHz): 0.586, 0.170, 0.139

**CN[C@H]1CC[C@@H](C)[C@@]1(F)C#Cc1cccc2ccccc12, C19H20FN**

Frequencies (harmonic, cm-1): 16, 27, 36, 57, 84, 97, 118, 170, 174, 190, 210, 239, 254, 267, 298, 313, 321, 347, 364, 390, 433, 454, 472, 473, 496, 512, 542, 563, 574, 579, 619, 633, 644, 722, 747, 772, 788, 804, 814, 832, 856, 874, 883, 896, 911, 928, 968, 978, 982, 991, 1003, 1018, 1032, 1036, 1041, 1053, 1082, 1099, 1127, 1137, 1157, 1161, 1173, 1182, 1190, 1201, 1214, 1233, 1234, 1244, 1274, 1300, 1318, 1328, 1339, 1359, 1363, 1373, 1377, 1410, 1410, 1430, 1460, 1470, 1488, 1494, 1497, 1501, 1506, 1509, 1512, 1527, 1548, 1626, 1632, 1668, 2291, 2976, 2985, 3036, 3061, 3064, 3071, 3086, 3109, 3112, 3122, 3124, 3128, 3176, 3179, 3182, 3194, 3195, 3206, 3208, 3511
Zero-point energy: 904 kJ/mol
Entropy at 298.15 K (vibrations below 60 cm^-1 counted as 60): 581.8 J/(mol K)
Rotational constants (GHz): 0.571, 0.176, 0.155